Reaction thermochemistry, calculated (isolated molecules, 298.15 K, from a machine-learned potential, ±0.6 kcal/mol):

{"reaction": "OC1CCC(O)C1 → O=C1CCC(O)C1 + [H][H]", "type": "loss of hydrogen from the alcohol", "heat_of_reaction_kcal_per_mol": 13.3}
{"reaction": "O=CC=CC(O)Br + Br → O=CC(Br)CC(O)Br", "type": "addition of hydrogen bromide to the C=C bond", "heat_of_reaction_kcal_per_mol": -14.7}
{"reaction": "CCOC(=O)CCN + ClCl → CCOC(=O)C(Cl)CN + Cl", "type": "chlorination of a saturated carbon", "heat_of_reaction_kcal_per_mol": -26.7}
{"reaction": "CC(=O)CCCC(C)=O + O → CC(=O)CCCC(C)(O)O", "type": "hydration of the carbonyl group", "heat_of_reaction_kcal_per_mol": -5.0}
{"reaction": "CCBr + Cl → CCCl + Br", "type": "exchange of bromine for chlorine", "heat_of_reaction_kcal_per_mol": 2.1}
{"reaction": "CCC(N)CCC(=O)O + C → CCC(=O)O + CCC(C)N", "type": "exchange of groups with methane", "heat_of_reaction_kcal_per_mol": 2.6}